**Isomers, computed (isolated molecules, 298.15 K, ±0.2 kcal/mol)**

C8H11ClO3

isomer: ΔH relative to the lowest isomer listed (kcal/mol)
- O[C@H](CCl)[C@@H](O)Cc1ccco1: 0.0
- O[C@@H](CCl)[C@@H](O)Cc1ccco1: 0.7

C7H12N2

- C#CC[C@@H]1N[C@H]1N(C)C: 0.0
- C#CC[C@@H]1N[C@@H]1N(C)C: 0.1

C15H23NOS2

- CN(C)CSc1ccc(SC[C@@H]2CC[C@@H](O)C2)cc1: 0.0
- CN(C)CSc1ccc(SC[C@@H]2CC[C@H](O)C2)cc1: 0.0